Conformers (computed, gas phase, atoms numbered as in the SMILES, hydrogens last, from a machine-learned potential, ±0.1 kcal/mol)

NNc1cc(S(=O)(=O)[C@H](c2cnncn2)S(N)(=O)=O)[nH]c1O:

conformer	shape	energy above the lowest (kcal/mol)
1	H23-N1-N2-C3 84°; N1-N2-C3-C4 -150°; C4-C5-S6-O7 -37°; C5-S6-C9-C10 -19°; S6-C9-C10-C11 -77°; hydrogen bond N17-H···O7 2.25 Å	0.00
2	H23-N1-N2-C3 -85°; N1-N2-C3-C4 148°; C4-C5-S6-O7 -26°; C5-S6-C9-C10 93°; S6-C9-C10-C11 101°; hydrogen bond N17-H···N15 2.27 Å	0.08
3	H23-N1-N2-C3 -32°; N1-N2-C3-C4 64°; C4-C5-S6-O7 12°; C5-S6-C9-C10 37°; S6-C9-C10-C11 78°; hydrogen bond N20-H···O18 2.04 Å	0.28
4	H23-N1-N2-C3 85°; N1-N2-C3-C4 -149°; C4-C5-S6-O7 37°; C5-S6-C9-C10 -38°; S6-C9-C10-C11 -62°	2.84
5	H23-N1-N2-C3 83°; N1-N2-C3-C4 -147°; C4-C5-S6-O7 162°; C5-S6-C9-C10 167°; S6-C9-C10-C11 -68°	3.24

COC(=O)[C@H]1CCC[C@@H]1c1ccccc1:

conformer	shape	energy above the lowest (kcal/mol)
1	C1-O2-C3-O4 -1°; O2-C3-C5-C6 122°; C8-C9-C10-C11 -53°	0.00
2	C1-O2-C3-O4 1°; O2-C3-C5-C6 93°; C8-C9-C10-C11 -57°	0.24
3	C1-O2-C3-O4 1°; O2-C3-C5-C6 94°; C8-C9-C10-C11 119°	0.39
4	C1-O2-C3-O4 -1°; O2-C3-C5-C6 168°; C8-C9-C10-C11 -62°	0.53
5	C1-O2-C3-O4 -1°; O2-C3-C5-C6 171°; C8-C9-C10-C11 -60°	0.56

CCO[C@]1(C)CCC[C@H](CCCC2CCCCC2)CC1:

conformer	shape	energy above the lowest (kcal/mol)
1	C1-C2-O3-C4 -180°; C2-O3-C4-C5 -65°; C8-C9-C10-C11 72°; C9-C10-C11-C12 -174°; C10-C11-C12-C13 -57°; C12 on C13 equatorial	0.00
2	C1-C2-O3-C4 -175°; C2-O3-C4-C5 -63°; C8-C9-C10-C11 177°; C9-C10-C11-C12 -173°; C10-C11-C12-C13 -179°; C12 on C13 equatorial	0.47
3	C1-C2-O3-C4 171°; C2-O3-C4-C5 -67°; C8-C9-C10-C11 54°; C9-C10-C11-C12 61°; C10-C11-C12-C13 178°; C12 on C13 equatorial	0.48
4	C1-C2-O3-C4 118°; C2-O3-C4-C5 59°; C8-C9-C10-C11 -179°; C9-C10-C11-C12 -173°; C10-C11-C12-C13 176°; C12 on C13 axial	3.43
5	C1-C2-O3-C4 -173°; C2-O3-C4-C5 65°; C8-C9-C10-C11 174°; C9-C10-C11-C12 -177°; C10-C11-C12-C13 -175°; C12 on C13 axial	3.49

CCO[C@]1(C)CCC[C@@H](CCCC2CCCCC2)CC1:

conformer	shape	energy above the lowest (kcal/mol)
1	C1-C2-O3-C4 171°; C2-O3-C4-C5 58°; C8-C9-C10-C11 -176°; C9-C10-C11-C12 60°; C10-C11-C12-C13 175°; C12 on C13 equatorial	0.00
2	C1-C2-O3-C4 168°; C2-O3-C4-C5 47°; C8-C9-C10-C11 -169°; C9-C10-C11-C12 174°; C10-C11-C12-C13 63°; C12 on C13 equatorial	1.77
3	C1-C2-O3-C4 -173°; C2-O3-C4-C5 -53°; C8-C9-C10-C11 -74°; C9-C10-C11-C12 -177°; C10-C11-C12-C13 97°; C12 on C13 equatorial	1.88
4	C1-C2-O3-C4 -174°; C2-O3-C4-C5 -180°; C8-C9-C10-C11 51°; C9-C10-C11-C12 67°; C10-C11-C12-C13 163°; C12 on C13 equatorial	2.00
5	C1-C2-O3-C4 -173°; C2-O3-C4-C5 -52°; C8-C9-C10-C11 73°; C9-C10-C11-C12 -70°; C10-C11-C12-C13 -164°; C12 on C13 equatorial	2.06